# Geometry and vibrations, calculated (gas phase, Å, at the energy minimum)

## C#CCNC(=S)NN, C4H7N3S

15
C4H7N3S
H -1.088 -0.825 -1.806
H 2.643 1.405 0.595
S 1.069 -2.471 -0.692
H 2.848 -0.967 0.653
N 1.972 0.878 1.140
C -2.321 0.487 -0.712
C -1.330 -0.584 -0.770
C -3.135 1.373 -0.661
N 1.979 -0.471 0.759
H 2.212 0.948 2.118
H -0.082 0.722 0.381
C 0.947 -0.968 0.012
H -1.730 -1.495 -0.323
N -0.128 -0.179 -0.070
H -3.859 2.148 -0.623

Vibrational wavenumbers, cm⁻¹: 38, 102, 110, 152, 218, 258, 306, 320, 456, 494, 511, 560, 586, 642, 658, 681, 835, 937, 970, 1006, 1108, 1166, 1258, 1271, 1317, 1332, 1413, 1508, 1524, 1567, 1692, 2186, 3051, 3084, 3463, 3490, 3589, 3596, 3604
Zero-point energy: 73.0 kcal/mol
Entropy at 298.15 K (vibrations below 60 cm^-1 counted as 60): 397.9 J/(mol K)
Rotational constants (GHz): 2.439, 1.045, 0.739

## C#CCNC(=S)NS(C)(=O)=O, C5H8N2O2S2

19
C5H8N2O2S2
H 2.675 0.802 -0.463
H 0.787 3.125 -0.035
O -0.239 0.507 -2.100
H -0.396 -0.781 -0.599
O 1.680 2.054 -2.435
S 2.350 -0.766 1.668
H -4.057 -2.425 0.467
S 0.786 1.356 -1.580
C 0.019 2.505 -0.487
H 0.096 -2.811 1.204
C -3.031 -2.267 0.690
C -0.455 -1.869 1.235
C -1.868 -2.092 0.946
H -0.323 -1.461 2.237
N 1.746 0.432 -0.605
N 0.098 -0.933 0.271
H -0.656 3.106 -1.091
C 1.328 -0.433 0.413
H -0.537 1.951 0.265

Vibrational wavenumbers, cm⁻¹: 31, 55, 71, 83, 176, 184, 218, 226, 286, 310, 314, 324, 366, 494, 521, 542, 562, 602, 616, 645, 652, 688, 773, 849, 888, 972, 986, 990, 1002, 1153, 1166, 1213, 1260, 1306, 1364, 1378, 1433, 1462, 1469, 1492, 1504, 1576, 2189, 3050, 3062, 3092, 3167, 3178, 3462, 3528, 3586
Zero-point energy: 86.5 kcal/mol
Entropy at 298.15 K (vibrations below 60 cm^-1 counted as 60): 463.1 J/(mol K)
Rotational constants (GHz): 1.076, 0.597, 0.424

## C#CCNC(=S)Nc1ccc(Cl)cc1, C10H9ClN2S

23
C10H9ClN2S
N -1.181 -1.109 -0.915
C 2.258 -0.919 -2.253
C -1.814 0.073 2.496
H -0.294 0.151 1.030
C -1.002 1.054 3.213
C 0.330 0.793 -1.200
C -1.843 -0.937 0.269
C -0.314 1.857 3.788
C 1.563 1.298 -1.596
S -3.307 -1.682 0.531
H 0.285 2.564 4.305
C 1.036 -1.423 -1.829
H -0.434 1.464 -0.835
H -1.588 -1.829 -1.489
H -1.864 -0.863 3.055
H 1.773 2.354 -1.519
H -2.838 0.427 2.382
H 3.010 -1.573 -2.668
C 0.066 -0.574 -1.297
C 2.518 0.438 -2.120
N -1.243 -0.150 1.179
Cl 4.048 1.067 -2.622
H 0.832 -2.482 -1.906

Vibrational wavenumbers, cm⁻¹: 28, 35, 48, 66, 100, 147, 170, 219, 257, 266, 316, 322, 387, 416, 436, 467, 487, 504, 514, 591, 634, 646, 647, 684, 692, 726, 828, 842, 856, 874, 965, 969, 984, 1004, 1033, 1122, 1123, 1164, 1194, 1222, 1256, 1259, 1307, 1319, 1338, 1405, 1445, 1507, 1521, 1540, 1561, 1624, 1647, 2186, 3050, 3095, 3191, 3198, 3215, 3216, 3462, 3601, 3626
Zero-point energy: 106.6 kcal/mol
Entropy at 298.15 K (vibrations below 60 cm^-1 counted as 60): 498.4 J/(mol K)
Rotational constants (GHz): 0.861, 0.262, 0.209

## C#CNC(=S)NB(O)O, C3H5BN2O2S

14
C3H5BN2O2S
H -0.391 -0.743 -0.470
H 2.409 0.480 1.279
N 0.312 -0.235 0.051
O 2.596 -0.433 0.997
C -0.026 1.022 0.400
H -1.537 2.358 0.249
C -2.134 0.650 -0.707
H -3.516 -0.706 -1.882
S 0.908 2.101 1.254
O 1.569 -2.218 -0.175
N -1.279 1.420 -0.008
H 2.395 -2.664 0.020
C -2.861 -0.080 -1.331
B 1.556 -0.952 0.324

Vibrational wavenumbers, cm⁻¹: 67, 105, 112, 133, 219, 305, 338, 414, 420, 489, 508, 513, 528, 630, 634, 653, 704, 716, 729, 763, 975, 1035, 1065, 1129, 1217, 1334, 1417, 1468, 1535, 1572, 2206, 3467, 3542, 3556, 3620, 3883
Zero-point energy: 60.0 kcal/mol
Entropy at 298.15 K (vibrations below 60 cm^-1 counted as 60): 402.3 J/(mol K)
Rotational constants (GHz): 1.716, 1.077, 0.662

## C#CNC(=S)NBr, C3H3BrN2S

10
C3H3BrN2S
H 0.896 -0.435 1.012
C 1.882 -0.387 -1.971
C 1.189 -0.305 -0.993
Br -0.487 0.408 2.944
H -2.322 0.636 1.388
N -1.476 0.082 1.375
H 2.480 -0.458 -2.845
N 0.449 -0.226 0.132
C -0.860 0.147 0.139
S -1.750 0.538 -1.181

Vibrational wavenumbers, cm⁻¹: 78, 106, 133, 188, 286, 351, 423, 437, 517, 553, 617, 624, 684, 764, 789, 1134, 1214, 1292, 1426, 1540, 2225, 3473, 3576, 3577
Zero-point energy: 37.2 kcal/mol
Entropy at 298.15 K (vibrations below 60 cm^-1 counted as 60): 381.6 J/(mol K)
Rotational constants (GHz): 2.546, 0.769, 0.596